# Proton affinities of NC1CC(O)OCS1 (computed, gas phase, 298.15 K, from a machine-learned potential, ±0.5 kcal/mol)

ion formed	atom	proton affinity (kcal/mol)
[NH3+]C1CC(O)OCS1	N	221.1
NC1CC(O)[OH+]CS1	O	196.6